Isomers of C52 with a closed shell (machine-learned potential, ±17 kJ/mol), calculated

cage         pairs of pentagons that share an edge  roundness (shortest over longest axis)  energy above the lowest C52 cage with a closed shell (kJ/mol)
C52 no. 251  8                                      0.76                                    264
C52 no. 344  8                                      0.79                                    282
C52 no. 322  8                                      0.72                                    294
C52 no. 397  8                                      0.74                                    331
C52 no. 159  10                                     0.69                                    432
C52 no. 315  10                                     0.65                                    462
C52 no. 184  10                                     0.68                                    463
C52 no. 230  10                                     0.71                                    470
C52 no. 250  10                                     0.72                                    477
C52 no. 368  10                                     0.69                                    553
C52 no. 166  10                                     0.65                                    606
C52 no. 16   13                                     0.56                                    699

---

Isomers of C54 with a closed shell (from a machine-learned potential, ±17 kJ/mol)

| cage | pairs of pentagons that share an edge | roundness (shortest over longest axis) | energy above the lowest C54 cage with a closed shell (kJ/mol) |
| --- | --- | --- | --- |
| C54 no. 579 | 6 | 0.88 | 120 |
| C54 no. 548 | 7 | 0.85 | 223 |
| C54 no. 553 | 7 | 0.83 | 225 |
| C54 no. 557 | 7 | 0.84 | 228 |
| C54 no. 346 | 7 | 0.77 | 244 |
| C54 no. 534 | 7 | 0.76 | 263 |
| C54 no. 525 | 7 | 0.79 | 269 |
| C54 no. 371 | 8 | 0.83 | 296 |
| C54 no. 431 | 8 | 0.73 | 344 |
| C54 no. 178 | 8 | 0.72 | 346 |
| C54 no. 164 | 8 | 0.68 | 363 |
| C54 no. 298 | 8 | 0.72 | 367 |
| C54 no. 519 | 8 | 0.80 | 368 |
| C54 no. 478 | 8 | 0.76 | 372 |
| C54 no. 182 | 8 | 0.67 | 385 |
| C54 no. 408 | 8 | 0.68 | 391 |
| C54 no. 250 | 9 | 0.72 | 400 |
| C54 no. 338 | 9 | 0.77 | 418 |
| C54 no. 276 | 9 | 0.72 | 428 |
| C54 no. 130 | 9 | 0.63 | 446 |
| C54 no. 234 | 10 | 0.72 | 531 |
| C54 no. 468 | 9 | 0.66 | 536 |
| C54 no. 217 | 10 | 0.69 | 539 |
| C54 no. 50 | 10 | 0.63 | 556 |
| C54 no. 42 | 11 | 0.64 | 584 |
| C54 no. 192 | 11 | 0.66 | 585 |
| C54 no. 316 | 10 | 0.70 | 609 |
| C54 no. 101 | 11 | 0.64 | 724 |
| C54 no. 162 | 11 | 0.61 | 724 |
| C54 no. 40 | 12 | 0.59 | 725 |

---

Isomers of C56 with a closed shell (machine-learned potential, ±17 kJ/mol)

{"cage": "C56 no. 844", "pairs of pentagons that share an edge": "5", "roundness (shortest over longest axis)": "0.81", "energy above the lowest C56 cage with a closed shell (kJ/mol)": "92"}
{"cage": "C56 no. 564", "pairs of pentagons that share an edge": "6", "roundness (shortest over longest axis)": "0.83", "energy above the lowest C56 cage with a closed shell (kJ/mol)": "222"}
{"cage": "C56 no. 234", "pairs of pentagons that share an edge": "7", "roundness (shortest over longest axis)": "0.67", "energy above the lowest C56 cage with a closed shell (kJ/mol)": "312"}
{"cage": "C56 no. 899", "pairs of pentagons that share an edge": "7", "roundness (shortest over longest axis)": "0.71", "energy above the lowest C56 cage with a closed shell (kJ/mol)": "352"}
{"cage": "C56 no. 294", "pairs of pentagons that share an edge": "9", "roundness (shortest over longest axis)": "0.65", "energy above the lowest C56 cage with a closed shell (kJ/mol)": "520"}
{"cage": "C56 no. 764", "pairs of pentagons that share an edge": "8", "roundness (shortest over longest axis)": "0.65", "energy above the lowest C56 cage with a closed shell (kJ/mol)": "535"}
{"cage": "C56 no. 171", "pairs of pentagons that share an edge": "11", "roundness (shortest over longest axis)": "0.66", "energy above the lowest C56 cage with a closed shell (kJ/mol)": "666"}
{"cage": "C56 no. 228", "pairs of pentagons that share an edge": "10", "roundness (shortest over longest axis)": "0.60", "energy above the lowest C56 cage with a closed shell (kJ/mol)": "724"}

---

Isomers of C60 with a closed shell (machine-learned potential, ±0.17 eV)

cage          pairs of pentagons that share an edge  roundness (shortest over longest axis)  energy above the lowest C60 cage with a closed shell (eV)
C60 no. 1295  6                                      0.71                                    6.25
C60 no. 741   7                                      0.75                                    6.89
C60 no. 822   8                                      0.73                                    7.79
C60 no. 299   10                                     0.57                                    10.46